## Calculated bonds broken and formed (gas phase, 298.15 K, bond dissociation enthalpies in kJ/mol, ±2 kJ/mol)

CCc1nccc(C(C)C)n1 + C -> CCC + CC(C)c1ccncn1
Broken: C-C in CCc1nccc(C(C)C)n1 423.2, C-H in C 438.0
Formed: C-C in CCC 372.4, C-H in CC(C)c1ccncn1 453.5
ΔH = 861.2 - 825.9 = 35.3 kJ/mol

CCc1nccc(N(C)C)n1 + OO -> CO + CN(C)c1ccnc(CO)n1
Broken: C-C in CCc1nccc(N(C)C)n1 338.5, O-O in OO 209.5
Formed: C-O in CO 384.1, C-O in CN(C)c1ccnc(CO)n1 365.7
ΔH = 548.0 - 749.8 = -201.8 kJ/mol

CCc1nccc(N)n1 + Cl -> CCCl + Nc1ccncn1
Broken: C-C in CCc1nccc(N)n1 422.2, Cl-H in Cl 431.1
Formed: C-Cl in CCCl 354.2, C-H in Nc1ccncn1 453.1
ΔH = 853.3 - 807.3 = 46.0 kJ/mol